# Reaction thermochemistry, computed (gas phase, 298.15 K, machine-learned potential, ±0.7 kcal/mol)

| reaction | type | reaction enthalpy (kcal/mol) |
| --- | --- | --- |
| COC(CCC#N)(OC)S(C)=O + O -> COC(CCC(N)=O)(OC)S(C)=O | addition of water to the C≡N bond | -18.9 |
| COC(CCC#N)(OC)S(C)=O + C -> CC#N + CCC(OC)(OC)S(C)=O | exchange of groups with methane | 1.8 |
| COC(CCC#N)(OC)S(C)=O + ClCl -> COC(CCC#N)(OC)S(=O)CCl + Cl | chlorination of a saturated carbon | -23.1 |
| COC(CCC#N)(OC)S(C)=O + ClCl -> COC(OC)(C(Cl)CC#N)S(C)=O + Cl | chlorination of a saturated carbon | -24.7 |
| COC(CCC#N)(OC)S(C)=O + C -> CCC#N + COC(C)(OC)S(C)=O | exchange of groups with methane | 1.4 |